Bond lengths and angles of O=[N+]([O-])/C=C\c1cccc(CCl)c1 (calculated, gas phase, atoms numbered as in the SMILES, hydrogens last)

bond: length (Å)
- O1=N2: 1.222
- N2-O3: 1.226
- N2-C4: 1.454
- C4=C5: 1.335
- C5-C6: 1.468
- C6:C7: 1.396
- C7:C8: 1.389
- C8:C9: 1.387
- C9:C10: 1.395
- C10-C11: 1.494
- C11-Cl12: 1.797
- C10:C13: 1.389
- C13:C6: 1.396

angle: value (degrees)
- O1-N2-O3: 125.1
- O1-N2-C4: 119.6
- O3-N2-C4: 115.3
- N2-C4-C5: 125.9
- C4-C5-C6: 132.1
- C5-C6-C7: 117.7
- C5-C6-C13: 123.3
- C7-C6-C13: 119.0
- C6-C7-C8: 120.6
- C7-C8-C9: 119.9
- C8-C9-C10: 120.2
- C9-C10-C11: 120.3
- C9-C10-C13: 119.7
- C11-C10-C13: 120.0